Electron affinities of radicals, calculated (gas phase, 298.15 K, ±0.02 eV):

| radical | anion | electron affinity (eV) |
| --- | --- | --- |
| [NH]C(=O)c1nc2ccccc2[nH]1 | [NH-]C(=O)c1nc2ccccc2[nH]1 | 3.392 |
| NC(=O)C1=Nc2ccccc2[N]1 | NC(=O)c1nc2ccccc2[n-]1 | 3.568 |